## Calculated proton affinities of CNc1ccccc1 (isolated molecules, 298.15 K, from a machine-learned potential, ±0.02 eV)

ion formed	atom	proton affinity (eV)
C[NH2+]c1ccccc1	N	9.458